Distorted molecules, computed positions (pm) and forces (nN, ±0.014). Atoms in the order of the SMILES, hydrogens last

# O=C(Cc1cccs1)C[C@@H](O)B(O)O

Energy above the relaxed shape: 606 zJ

atom x y z Fx Fy Fz
O1 188.1 19.4 -188.7 -5.283 1.690 2.199
C2 103.0 80.1 -113.8 8.329 -0.068 -7.486
C3 -2.6 167.7 -161.7 -6.995 -5.009 -5.030
C4 -142.3 77.3 -128.8 9.196 5.478 -2.867
C5 -204.9 91.9 -14.1 -5.052 -2.080 0.137
C6 -315.1 -2.9 -21.4 -1.408 0.381 5.380
C7 -305.6 -90.0 -124.3 -3.185 -1.886 -2.578
S8 -181.5 -43.8 -239.1 -1.369 -0.730 1.947
C9 145.8 102.3 18.7 -5.223 -5.699 11.470
C10 211.6 -25.4 82.0 -4.414 -3.606 3.376
O11 277.9 -12.8 214.9 0.675 3.184 -3.332
B12 98.2 -154.1 111.4 6.918 5.773 4.020
O13 20.6 -187.3 14.6 3.789 6.941 -6.108
O14 95.0 -204.7 238.6 2.206 -0.705 0.835
H15 -12.1 254.7 -102.4 0.002 1.663 0.240
H16 -15.4 175.1 -279.0 1.650 0.649 3.951
H17 -199.6 169.6 59.2 0.680 0.227 0.222
H18 -391.6 -2.8 66.4 1.937 -0.706 -3.179
H19 -383.6 -164.3 -158.6 1.876 1.480 1.117
H20 47.5 108.2 91.9 3.324 1.069 -2.817
H21 210.9 175.3 51.8 1.685 3.800 -0.794
H22 280.1 -62.4 15.1 2.999 -1.113 -2.516
H23 349.0 53.4 194.5 -1.209 -1.652 1.293
H24 -31.1 -251.4 38.3 -8.040 -9.358 2.677
H25 180.1 -189.2 291.0 -3.086 0.271 -2.156

# C=C(/C=C\C(C)C)P(C)C

Energy above the relaxed shape: 54 zJ

atom x y z Fx Fy Fz
C1 161.2 -81.6 -99.5 -1.191 2.668 0.646
C2 139.7 21.2 -13.3 1.049 -1.668 -0.665
C3 56.8 138.1 -46.6 4.949 0.318 1.224
C4 -65.7 135.1 -87.0 -5.813 2.668 -0.715
C5 -158.0 19.7 -98.8 1.457 -2.560 -2.712
C6 -281.9 32.9 -16.0 -1.403 0.653 0.262
C7 -193.5 -0.9 -251.2 -2.160 -0.096 3.329
P8 227.6 32.8 145.4 -0.279 0.146 0.506
C9 290.7 -138.0 168.6 0.612 0.980 -0.811
C10 79.9 25.3 256.1 1.614 -0.578 1.496
H11 117.7 -75.2 -197.0 -0.347 -0.184 -0.776
H12 222.9 -164.6 -79.1 0.882 -1.141 0.542
H13 106.5 234.8 -33.0 -0.267 -0.429 -0.077
H14 -116.4 235.0 -102.9 0.907 -1.722 0.026
H15 -103.5 -73.4 -71.0 -0.500 0.992 0.187
H16 -258.1 44.0 90.1 -0.088 -0.201 -0.116
H17 -346.0 -55.8 -30.5 0.295 0.660 0.270
H18 -339.7 123.2 -45.4 0.401 -0.818 0.156
H19 -262.3 -87.0 -260.8 0.779 0.522 -0.203
H20 -106.2 -11.4 -308.8 1.695 -0.571 -1.228
H21 -245.9 87.1 -283.8 -0.486 0.664 -0.555
H22 375.0 -151.7 100.9 -0.185 -0.306 -0.111
H23 330.0 -148.7 267.6 0.317 0.175 1.096
H24 215.8 -213.3 154.4 -0.691 -0.691 -0.435
H25 18.4 112.4 241.0 -0.466 0.308 -0.012
H26 26.0 -67.2 237.8 -0.456 0.029 -0.062
H27 117.1 23.5 361.6 -0.625 0.183 -1.260

# COC=C=CCP(C)C

Energy above the relaxed shape: 554 zJ

atom x y z Fx Fy Fz
C1 208.8 38.9 -221.0 -0.709 10.841 -5.361
O2 275.1 -79.7 -223.7 -4.471 -1.931 4.722
C3 188.4 -166.5 -147.5 7.604 -6.527 -3.205
C4 64.6 -161.0 -110.4 8.213 0.649 -3.634
C5 -50.8 -153.4 -68.5 -6.933 2.170 7.379
C6 -80.4 -99.1 80.3 -2.695 -7.241 -2.903
P7 -191.8 36.0 74.7 0.453 4.959 1.567
C8 -62.5 174.0 38.0 -2.213 -2.405 7.374
C9 -185.4 71.0 257.9 -14.352 -3.943 -2.100
H10 284.8 115.4 -278.3 -3.133 -2.549 2.094
H11 170.2 103.4 -131.5 2.345 -3.368 -0.477
H12 110.5 44.2 -282.1 2.424 -1.155 0.692
H13 253.1 -268.1 -152.5 -3.180 3.447 1.322
H14 -134.1 -184.2 -126.6 -1.304 -0.125 -0.476
H15 -139.4 -188.6 127.2 1.142 2.385 -1.037
H16 1.4 -89.2 145.4 2.519 0.562 0.454
H17 -106.6 270.8 40.7 -0.301 1.298 1.395
H18 31.0 154.2 94.8 -1.338 0.988 0.277
H19 -36.8 164.3 -54.2 2.624 -1.316 -9.757
H20 -97.3 67.2 295.8 9.161 0.274 3.857
H21 -250.6 155.6 287.1 1.404 -0.188 -0.454
H22 -250.7 -21.0 308.0 2.742 3.172 -1.730

# CC(=O)NC1=C[C@@H]1C#N

Energy above the relaxed shape: 312 zJ

atom x y z Fx Fy Fz
C1 -11.6 150.9 145.4 -11.219 4.244 7.508
C2 -137.0 58.7 129.2 15.469 1.229 -5.513
O3 -239.0 68.8 175.4 -11.494 0.624 5.007
N4 -98.1 -39.7 39.7 -0.836 -3.384 -2.069
C5 21.6 -60.5 -27.0 0.979 2.986 0.886
C6 143.7 -17.9 -52.8 -3.496 -3.235 -0.837
C7 90.6 -145.6 -127.5 -0.669 0.436 0.091
C8 48.4 -138.8 -271.2 5.273 -2.039 19.356
N9 23.2 -124.7 -375.4 -4.375 2.099 -17.270
H10 -55.4 233.5 226.9 1.769 -3.134 -2.829
H11 -2.2 211.5 66.2 2.104 2.362 -5.098
H12 60.8 106.8 197.5 5.477 -2.844 1.776
H13 -171.8 -104.5 17.1 -0.073 -0.357 -0.153
H14 226.6 46.4 -45.9 0.866 0.705 0.150
H15 119.5 -244.1 -89.6 0.222 0.309 -1.004

# CC(=O)N/C=C/Cc1ccc([N+](=O)[O-])cc1

Energy above the relaxed shape: 266 zJ

atom x y z Fx Fy Fz
C1 -176.9 -147.8 -490.4 1.564 -3.344 -2.530
C2 -160.4 -43.9 -391.4 -0.564 1.346 -0.456
O3 -233.4 52.2 -393.5 -1.024 1.614 0.669
N4 -57.4 -55.2 -306.0 2.983 -1.202 1.251
C5 -24.1 44.7 -215.9 -4.494 3.502 0.015
C6 68.9 38.0 -125.2 4.029 -0.608 3.608
C7 97.1 144.1 -12.7 -3.578 -3.695 -3.500
C8 78.2 84.9 122.1 5.360 2.954 -1.935
C9 188.2 94.4 208.6 1.280 -0.202 1.878
C10 174.4 42.9 335.3 -0.800 -0.508 4.816
C11 44.6 -8.6 378.0 4.462 0.480 -0.653
N12 27.7 -67.4 513.7 12.190 5.591 -2.616
O13 -74.2 -112.5 538.9 -7.497 -4.000 3.533
O14 134.8 -56.8 584.8 -4.440 -1.213 -1.022
C15 -57.5 -17.3 290.2 6.475 3.633 -3.143
C16 -37.2 32.8 159.9 -2.616 -2.463 3.934
H17 -118.0 -238.1 -469.2 -0.012 0.374 -0.058
H18 -143.2 -110.4 -589.3 -0.530 -0.206 0.934
H19 -278.7 -180.6 -497.5 -0.877 0.281 -0.135
H20 7.8 -134.9 -309.4 -1.392 1.059 -0.276
H21 -94.3 134.3 -210.2 1.392 -2.333 -1.053
H22 133.2 -52.2 -121.3 -0.439 0.871 0.056
H23 26.0 221.2 -27.1 -1.407 1.457 -0.254
H24 189.0 187.1 -33.0 3.300 0.987 0.275
H25 285.9 143.1 185.0 -1.861 -0.877 -0.370
H26 253.2 47.0 418.6 -1.830 -0.076 -2.730
H27 -140.0 -59.3 319.2 -7.587 -3.481 2.106
H28 -118.0 22.5 96.1 -2.088 0.060 -2.341

# O=C(O)[C@@H](Cc1cccs1)c1ccc(Cl)cc1

Energy above the relaxed shape: 71 zJ

atom x y z Fx Fy Fz
O1 138.9 117.9 -165.0 -7.442 1.914 7.007
C2 43.7 140.2 -75.6 6.154 -0.946 -5.907
O3 -5.0 262.7 -49.7 0.765 -1.053 -0.559
C4 -19.5 34.3 12.1 0.455 -0.061 -0.407
C5 -33.3 -97.4 -65.8 0.033 -0.060 -0.049
C6 -130.3 -86.6 -179.3 0.013 0.001 -0.004
C7 -106.0 -50.2 -309.0 0.039 -0.021 0.010
C8 -224.0 -44.4 -388.1 0.025 0.009 -0.021
C9 -336.1 -76.0 -317.1 -0.123 -0.007 -0.028
S10 -298.5 -113.4 -154.3 -0.017 0.003 0.032
C11 64.6 17.2 136.8 0.050 0.013 0.040
C12 6.8 31.0 262.7 -0.014 0.007 0.008
C13 81.9 12.4 378.3 0.016 -0.007 0.002
C14 216.3 -20.0 366.9 -0.046 0.009 -0.014
Cl15 310.7 -43.1 510.1 0.006 -0.001 0.003
C16 276.2 -34.0 242.4 0.025 -0.017 0.004
C17 200.0 -15.3 127.9 0.048 -0.018 -0.046
H18 43.6 324.1 -106.3 0.067 0.046 -0.081
H19 -118.2 69.9 41.5 -0.006 0.095 -0.055
H20 64.5 -125.5 -104.7 -0.032 0.037 0.017
H21 -64.5 -175.0 4.1 -0.021 0.004 0.017
H22 -6.7 -28.0 -345.2 0.009 0.018 0.013
H23 -225.4 -18.3 -492.8 -0.002 -0.003 -0.006
H24 -438.0 -80.4 -351.7 0.053 -0.001 0.022
H25 -97.9 56.7 271.0 -0.006 0.006 0.006
H26 37.1 23.2 476.0 -0.009 -0.002 -0.007
H27 381.1 -58.9 235.7 -0.026 0.008 -0.001
H28 246.6 -24.9 30.7 -0.018 0.027 -0.001

# C=CS[C@@H](C=C)B(O)O

Energy above the relaxed shape: 46 zJ

atom x y z Fx Fy Fz
C1 86.0 -126.6 -302.0 -1.455 1.494 1.724
C2 12.8 -94.9 -192.0 3.321 1.524 -3.707
S3 4.8 67.2 -131.8 0.127 0.694 -0.188
C4 -32.0 38.0 41.2 -3.541 -1.592 0.998
C5 78.9 -28.6 115.9 -0.402 -1.288 0.203
C6 69.2 -153.8 167.2 2.406 2.513 -0.625
B7 -88.6 173.8 107.0 1.238 -1.552 -0.183
O8 -164.4 261.7 39.8 -0.780 0.368 -2.240
O9 -58.1 195.3 236.4 -0.164 0.981 0.860
H10 80.0 -224.3 -342.5 0.059 -1.182 -0.404
H11 141.7 -52.0 -356.7 0.189 0.023 0.148
H12 -42.4 -166.4 -143.2 -1.972 -2.423 1.841
H13 -127.1 -32.4 43.5 2.669 1.792 -0.059
H14 170.3 30.9 123.3 -0.304 -0.597 0.249
H15 156.3 -196.2 216.0 -0.342 -0.033 0.094
H16 -15.9 -215.5 155.4 -1.254 -0.499 -0.111
H17 -172.7 237.3 -54.9 0.037 0.414 1.447
H18 -93.1 280.6 266.2 0.171 -0.637 -0.040

# N#Cc1ccc(/C=C\C(=O)CO)cc1

Energy above the relaxed shape: 472 zJ

atom x y z Fx Fy Fz
N1 -551.2 120.4 164.6 -0.095 -0.029 -0.055
C2 -437.9 103.4 148.0 -0.115 0.255 0.336
C3 -297.5 82.3 128.0 -2.404 0.760 0.842
C4 -253.2 1.0 23.5 -11.179 3.144 3.466
C5 -127.7 -1.3 28.0 9.022 -14.505 -18.627
C6 -23.5 39.7 88.6 5.183 5.849 8.074
C7 121.7 24.7 79.8 -0.056 -0.524 -0.700
C8 207.0 -27.3 -11.3 -0.178 0.060 0.106
C9 185.5 -89.5 -142.9 -0.103 -0.100 -0.177
O10 78.8 -121.5 -192.3 0.101 0.050 0.048
C11 312.2 -114.6 -222.1 -0.040 0.011 -0.009
O12 284.5 -171.9 -346.1 0.045 0.012 0.030
C13 -70.1 120.3 193.8 1.424 1.289 1.808
C14 -205.2 142.4 213.6 -0.196 0.118 0.145
H15 -325.4 -45.8 -41.9 0.790 -0.230 -0.258
H16 -84.1 -82.9 -77.0 -1.955 3.633 4.705
H17 172.0 67.5 166.0 -0.207 0.002 -0.023
H18 312.0 -19.0 14.3 0.026 0.024 0.017
H19 364.6 -19.1 -234.0 0.013 0.010 -0.006
H20 377.1 -179.6 -162.4 0.018 -0.019 0.013
H21 188.5 -182.0 -349.1 -0.037 -0.007 0.000
H22 1.4 166.3 260.7 -0.085 0.242 0.310
H23 -239.7 205.1 294.5 0.028 -0.044 -0.044